**Geometry, computed (isolated molecules, Å, at the energy minimum)**

34
C11H17F3N2O
C 0.843 -0.202 -0.527
C -1.520 1.628 1.539
H 0.785 -0.886 -1.365
C 3.134 -1.037 -0.294
H 2.723 1.325 0.963
C 2.294 0.468 1.482
H 0.480 -1.574 1.852
N -1.583 -0.060 -1.021
H -2.829 -1.696 -1.352
H 2.119 -2.234 1.933
H -1.974 1.874 -1.675
H 0.413 1.489 -1.940
H 3.061 0.075 2.151
H -2.835 -1.125 0.330
N -3.532 0.152 -3.807
C -2.510 0.939 -1.519
H 1.460 0.807 2.090
H 0.987 2.004 -0.281
H -1.435 -2.006 -0.311
C 1.355 -1.840 1.260
C 0.546 1.237 -0.898
O -0.730 0.619 1.159
H -3.342 1.142 -0.838
F -2.823 1.312 1.466
C 1.889 -0.627 0.498
C -0.502 0.394 -0.250
H 3.920 -1.371 0.384
F -1.357 2.738 0.813
C -3.077 0.508 -2.806
H 2.911 -1.852 -0.983
F -1.255 1.915 2.804
H 3.519 -0.196 -0.872
C -2.212 -1.285 -0.555
H 1.075 -2.638 0.569

Structure: CN(CC#N)[C@]1(OC(F)(F)F)C[C@H]1C(C)(C)C

34
C11H17F3N2O
H 1.025 1.820 0.548
H -1.453 -1.142 0.908
H -0.367 -0.634 3.026
H -0.114 0.305 -3.127
H 2.075 -0.344 0.342
C -0.039 -3.002 -0.302
C 1.788 1.156 -3.224
C -0.261 -0.648 -0.822
H -1.901 1.997 2.795
C 2.140 -0.341 -0.741
F -1.166 -3.368 0.325
H 2.448 -1.337 -1.077
H 1.217 -0.854 -3.194
H -2.592 0.412 2.434
C 0.888 0.095 -2.756
C -0.697 0.814 1.439
N 0.856 0.060 -1.300
C 0.011 2.040 0.870
H 0.308 0.966 3.347
F 0.433 -4.075 -0.920
C -2.048 1.256 2.008
H -2.424 -0.632 -1.266
C -1.009 -0.281 0.425
C -1.604 -0.010 -0.940
H -2.668 1.703 1.230
H -0.525 2.461 0.019
H 1.113 -0.123 2.217
O -0.251 -2.048 -1.214
C 0.141 0.218 2.572
H 2.896 0.380 -1.045
H -1.611 1.014 -1.285
N 2.506 1.985 -3.587
H 0.056 2.807 1.644
F 0.831 -2.652 0.649

Structure: CN(CC#N)[C@]1(OC(F)(F)F)C[C@@H]1C(C)(C)C

23
C5H11NO5S
H -0.035 2.801 -1.860
H 0.494 1.677 1.362
O -2.645 0.970 0.016
H -0.855 -0.489 2.423
C 0.583 -1.410 0.477
C -0.231 1.806 0.560
H 2.881 -2.597 0.059
C -0.258 1.733 -1.801
H -1.332 1.578 -1.876
H 0.251 1.214 -2.607
H 2.824 -1.055 -0.816
C -0.927 -1.405 0.562
H -0.455 2.867 0.418
O 1.306 -0.950 1.324
H -1.361 -1.149 -0.400
N -1.402 -0.477 1.571
H 2.609 -2.591 -1.707
O 1.003 -2.025 -0.627
O 0.260 1.191 -0.590
C 2.430 -2.067 -0.775
H -1.256 -2.414 0.814
O -2.120 1.738 2.336
S -1.763 1.056 1.136

Structure: COCS(=O)(=O)NCC(=O)OC